## Reaction energies, calculated (gas phase, 298.15 K, from a machine-learned potential, ±3 kJ/mol)

reaction	reaction enthalpy (kJ/mol)	ΔG (kJ/mol)	log10 K
CC(=O)NCC=CCF + hydrogen bromide, Br → CC(=O)NCCC(Br)CF	-79	-31	5.4
CC(=O)NCC=CCF + water, O → CC(=O)NCCC(O)CF	-57	-8	1.4
CC(=O)NCC=CCF + hydrogen chloride, Cl → CC(=O)NCCC(Cl)CF	-70	-23	4.0
CC(=O)NCC=CCF + bromine, BrBr → CC(=O)NCC(Br)C(Br)CF	-122	-71	12.4
CC(=O)NCC=CCF + 1,3-butadiene, C=CC=C → CC(=O)NCC1CC=CCC1CF	-175	-109	19.1
CC(=O)NCC=CCF + water, O → acetic acid, CC(=O)O + NCC=CCF	23	19	-3.2
CC(=O)NCC=CCF + water, O → CC(=O)NCC(O)CCF	-66	-12	2.1
CC(=O)NCC=CCF + hydrogen, [H][H] → CC(=O)NCCCCF	-130	-91	16.0
CC(=O)NCC=CCS + methane, C → C=CCS + CCNC(C)=O	20	7	-1.3
CC(=O)NCC=CCS + water, O → acetic acid, CC(=O)O + NCC=CCS	25	16	-2.7
CC(=O)NCC=CCS + bromine, BrBr → CC(=O)NCC(Br)C(Br)CS	-132	-81	14.2
CC(=O)NCC=CCS + hydrogen chloride, Cl → CC(=O)NCCC(Cl)CS	-63	-17	2.9
CC(=O)NCC=CCS + hydrogen chloride, Cl → CC(=O)NCC(Cl)CCS	-71	-27	4.7
CC(=O)NCC=CCS + hydrogen bromide, Br → CC(=O)NCCC(Br)CS	-77	-28	4.9
CC(=O)NCC=CCS + water, O → CC(=O)NCC(O)CCS	-52	-5	0.8
CC(=O)NCC=CCS + water, O → CC(=O)NCCC(O)CS	-57	-10	1.8
CC(C)(C)CC=CCF + hydrogen chloride, Cl → CC(C)(C)CC(Cl)CCF	-61	-13	2.3
CC(C)(C)CC=CCF + chlorine, ClCl → CC(C)(CCl)CC=CCF + hydrogen chloride, Cl	-123	-119	20.8
CC(C)(C)CC=CCF + hydrogen bromide, Br → CC(C)(C)CCC(Br)CF	-72	-24	4.3
CC(C)(C)CC=CCF + hydrogen, [H][H] → CC(C)(C)CCCCF	-119	-82	14.4
CC(C)(C)CC=CCF + hydrogen chloride, Cl → CC(C)(C)CCC(Cl)CF	-63	-16	2.8
CC(C)(C)CC=CCF + methane, C → neopentane, CC(C)(C)C + CC=CCF	8	5	-0.9
CC(C)(C)CC=CCF + chlorine, ClCl → CC(C)(C)C(Cl)C=CCF + hydrogen chloride, Cl	-125	-122	21.4
CC(C)(C)CC=CCF + 1,3-butadiene, C=CC=C → CC(C)(C)CC1CC=CCC1CF	-156	-89	15.7